Effects of one substituent (calculated, isolated molecules, 298.15 K, machine-learned potential, ±0.5 kcal/mol)

Bond dissociation enthalpy:

| substituent | molecule | product | bond dissociation enthalpy (kcal/mol) |
| --- | --- | --- | --- |
| dimethylamino | CN(C)CC#CCF | [C]#CCN(C)C + [CH2]F | 122.2 |
| aminomethyl | NCCC#CCF | [C]#CCCN + [CH2]F | 122.9 |
| cyclopropyl | FCC#CCC1CC1 | [CH2]F + [C]#CCC1CC1 | 122.9 |
| vinyl | C=CCC#CCF | [C]#CCC=C + [CH2]F | 123.0 |
| methyl | CCC#CCF | [C]#CCC + [CH2]F | 123.0 |
| isopropyl | CC(C)CC#CCF | [C]#CCC(C)C + [CH2]F | 123.1 |
| tert-butyl | CC(C)(C)CC#CCF | [C]#CCC(C)(C)C + [CH2]F | 123.1 |
| H | CC#CCF | [C]#CC + [CH2]F | 123.1 |
| fluoro | FCC#CCF | [CH2]F + [C]#CCF | 123.1 |
| methylthio | CSCC#CCF | [C]#CCSC + [CH2]F | 123.2 |
| benzyl | FCC#CCCc1ccccc1 | [CH2]F + [C]#CCCc1ccccc1 | 123.2 |
| mercapto | FCC#CCS | [CH2]F + [C]#CCS | 123.2 |
| hydroxy | OCC#CCF | [C]#CCO + [CH2]F | 123.3 |
| chloro | FCC#CCCl | [CH2]F + [C]#CCCl | 123.4 |
| acetyl | CC(=O)CC#CCF | [C]#CCC(C)=O + [CH2]F | 123.4 |
| acetamido | CC(=O)NCC#CCF | [C]#CCNC(C)=O + [CH2]F | 123.5 |
| carbamoyl | NC(=O)CC#CCF | [C]#CCC(N)=O + [CH2]F | 123.6 |
| carboxy | O=C(O)CC#CCF | [C]#CCC(=O)O + [CH2]F | 123.7 |
| cyano | N#CCC#CCF | [C]#CCC#N + [CH2]F | 123.8 |
| acetoxy | CC(=O)OCC#CCF | [C]#CCOC(C)=O + [CH2]F | 123.8 |

Proton affinity:

| substituent | molecule | product | proton affinity (kcal/mol) |
| --- | --- | --- | --- |
| difluoromethyl | CC(C)(C)CC(=O)SCC(F)F | CC(C)(C)CC(=[OH+])SCC(F)F | 200.1 |
| H | CSC(=O)CC(C)(C)C | CSC(=[OH+])CC(C)(C)C | 200.9 |
| methyl | CCSC(=O)CC(C)(C)C | CCSC(=[OH+])CC(C)(C)C | 205.4 |
| carboxy | CC(C)(C)CC(=O)SCC(=O)O | CC(C)(C)CC(=[OH+])SCC(=O)O | 207.1 |
| 4-methylphenyl | Cc1ccc(CSC(=O)CC(C)(C)C)cc1 | Cc1ccc(CSC(=[OH+])CC(C)(C)C)cc1 | 210.0 |
| 4-methoxyphenyl | COc1ccc(CSC(=O)CC(C)(C)C)cc1 | COc1ccc(CSC(=[OH+])CC(C)(C)C)cc1 | 210.6 |

| substituent | molecule | product | proton affinity (kcal/mol) |
| --- | --- | --- | --- |
| cyano | N#Cc1ncccc1C(F)(F)F | N#Cc1[nH+]cccc1C(F)(F)F | 201.1 |
| nitrooxy | O=[N+]([O-])Oc1ncccc1C(F)(F)F | O=[N+]([O-])Oc1[nH+]cccc1C(F)(F)F | 207.0 |
| bromo | FC(F)(F)c1cccnc1Br | FC(F)(F)c1ccc[nH+]c1Br | 209.7 |
| carboxy | O=C(O)c1ncccc1C(F)(F)F | O=C(O)c1[nH+]cccc1C(F)(F)F | 212.1 |
| H | 3-trifluoromethylpyridine (FC(F)(F)c1cccnc1) | FC(F)(F)c1ccc[nH+]c1 | 213.3 |
| acetyl | CC(=O)c1ncccc1C(F)(F)F | CC(=O)c1[nH+]cccc1C(F)(F)F | 215.4 |
| acetoxy | CC(=O)Oc1ncccc1C(F)(F)F | CC(=O)Oc1[nH+]cccc1C(F)(F)F | 217.0 |
| amino | Nc1ncccc1C(F)(F)F | Nc1[nH+]cccc1C(F)(F)F | 218.3 |
| 4-chlorophenyl | FC(F)(F)c1cccnc1-c1ccc(Cl)cc1 | FC(F)(F)c1ccc[nH+]c1-c1ccc(Cl)cc1 | 219.4 |
| 2-thienyl | FC(F)(F)c1cccnc1-c1cccs1 | FC(F)(F)c1ccc[nH+]c1-c1cccs1 | 220.3 |
| dimethylphosphino | CP(C)c1ncccc1C(F)(F)F | CP(C)c1[nH+]cccc1C(F)(F)F | 220.6 |